Computed bond dissociation enthalpies of CN(C)c1ccc(S)s1 (isolated molecules, 298.15 K, ±0.5 kcal/mol)

| bond | radicals formed | bond dissociation enthalpy (kcal/mol) |
| --- | --- | --- |
| C-N | methyl radical, [CH3] + C[N]c1ccc(S)s1 | 61.3 |
| S-H | CN(C)c1ccc([S])s1 + hydrogen atom, [H] | 69.1 |
| C-H | [CH2]N(C)c1ccc(S)s1 + hydrogen atom, [H] | 90.5 |
| C-S | CN(C)c1cc[c]s1 + sulfanyl radical, [SH] | 92.6 |
| C-N | C[N]C + Sc1cc[c]s1 | 98.4 |
| C-H | CN(C)c1[c]cc(S)s1 + hydrogen atom, [H] | 115.3 |
| C-H | CN(C)c1c[c]c(S)s1 + hydrogen atom, [H] | 115.5 |